# Computed bond dissociation enthalpies (gas phase, 298.15 K, some bonds left out, ±2 kJ/mol)

## COC1CCNC1C#N

| bond | radicals formed | bond dissociation enthalpy (kJ/mol) |
| --- | --- | --- |
| C-O | [CH3] + N#CC1NCCC1[O] | 350.7 |
| C-O | C[O] + N#CC1[CH]CCN1 | 356.2 |
| C-C | COC1[CH]NCC1 + [C]#N | 457.2 |
| C-H | [CH2]OC1CCNC1C#N + [H] | 401.9 |
| C-H | CO[C]1CCNC1C#N + [H] | 399.9 |
| C-H | COC1[CH]CNC1C#N + [H] | 416.9 |
| C-H | COC1C[CH]NC1C#N + [H] | 389.5 |
| N-H | COC1CC[N]C1C#N + [H] | 397.0 |
| C-H | COC1CCN[C]1C#N + [H] | 332.2 |

## COC1CCNC1CO

| bond | radicals formed | bond dissociation enthalpy (kJ/mol) |
| --- | --- | --- |
| C-O | [CH3] + [O]C1CCNC1CO | 346.7 |
| C-O | C[O] + OCC1[CH]CCN1 | 357.2 |
| C-C | COC1[CH]NCC1 + [CH2]O | 335.9 |
| C-O | [CH2]C1NCCC1OC + [OH] | 406.7 |
| C-H | [CH2]OC1CCNC1CO + [H] | 399.3 |
| C-H | CO[C]1CCNC1CO + [H] | 399.7 |
| C-H | COC1[CH]CNC1CO + [H] | 412.4 |
| C-H | COC1C[CH]NC1CO + [H] | 388.6 |
| N-H | COC1CC[N]C1CO + [H] | 394.7 |
| C-H | COC1CCN[C]1CO + [H] | 373.5 |
| C-H | COC1CCNC1[CH]O + [H] | 391.2 |
| O-H | COC1CCNC1C[O] + [H] | 448.8 |

## COC1CCNCS1

| bond | radicals formed | bond dissociation enthalpy (kJ/mol) |
| --- | --- | --- |
| C-O | [CH3] + [O]C1CCNCS1 | 331.1 |
| C-O | C[O] + [CH]1CCNCS1 | 336.3 |
| C-H | [CH2]OC1CCNCS1 + [H] | 405.5 |
| C-H | CO[C]1CCNCS1 + [H] | 381.0 |
| C-H | COC1[CH]CNCS1 + [H] | 415.6 |
| N-H | COC1CC[N]CS1 + [H] | 391.9 |
| C-H | COC1CCN[CH]S1 + [H] | 380.0 |

## COC1CCNN1

| bond | radicals formed | bond dissociation enthalpy (kJ/mol) |
| --- | --- | --- |
| C-O | [CH3] + [O]C1CCNN1 | 344.4 |
| C-O | C[O] + [CH]1CCNN1 | 361.0 |
| C-H | [CH2]OC1CCNN1 + [H] | 405.1 |
| C-H | CO[C]1CCNN1 + [H] | 405.0 |
| C-H | COC1[CH]CNN1 + [H] | 417.1 |
| C-H | COC1C[CH]NN1 + [H] | 392.1 |
| N-H | COC1CC[N]N1 + [H] | 331.0 |
| N-H | COC1CCN[N]1 + [H] | 332.3 |

## COC1CCNS1

| bond | radicals formed | bond dissociation enthalpy (kJ/mol) |
| --- | --- | --- |
| C-O | C[O] + [CH]1CCNS1 | 337.6 |
| C-H | [CH2]OC1CCNS1 + [H] | 407.6 |
| C-H | CO[C]1CCNS1 + [H] | 393.9 |
| C-H | COC1[CH]CNS1 + [H] | 414.1 |
| C-H | COC1C[CH]NS1 + [H] | 396.1 |
| N-H | COC1CC[N]S1 + [H] | 334.8 |

## COC1CCOC(O)C1

| bond | radicals formed | bond dissociation enthalpy (kJ/mol) |
| --- | --- | --- |
| C-O | [CH3] + [O]C1CCOC(O)C1 | 351.5 |
| C-O | C[O] + OC1C[CH]CCO1 | 364.7 |
| C-O | COC1C[CH]OCC1 + [OH] | 421.5 |
| C-H | [CH2]OC1CCOC(O)C1 + [H] | 399.4 |
| C-H | CO[C]1CCOC(O)C1 + [H] | 402.3 |
| C-H | COC1[CH]COC(O)C1 + [H] | 420.7 |
| C-H | COC1C[CH]OC(O)C1 + [H] | 402.3 |
| C-H | COC1CCO[C](O)C1 + [H] | 394.9 |
| O-H | COC1CCOC([O])C1 + [H] | 443.9 |
| C-H | COC1[CH]C(O)OCC1 + [H] | 425.4 |